Calculated electron affinities of radicals (isolated molecules, 298.15 K, machine-learned potential, ±1.9 kJ/mol)

radical: anion | electron affinity (kJ/mol)
[NH]C(=O)CC(O)CBr: [NH-]C(=O)CC(O)CBr | 341
NC(=O)[CH]C(O)CBr: NC(=O)[CH-]C(O)CBr | 217
NC(=O)CC([O])CBr: NC(=O)CC([O-])CBr | 306